**Geometry (calculated, isolated molecules, Å, at the energy minimum)**

C[S@](=O)[C@H]1COC(=O)[C@@H]1C(F)F, C6H8F2O3S

Rotational constants (GHz): 1.129, 0.673, 0.516

20
C6H8F2O3S
C -0.7844 -1.0203 0.2745
H 3.4629 1.3720 -0.6532
H -0.3479 -1.8389 -0.3054
C -1.0293 -1.4998 1.6825
C 0.0634 0.2378 0.1504
C 2.4038 1.4623 -0.4266
F 0.1444 -1.8856 2.2434
H -1.7370 -2.3236 1.7291
C -2.0970 -0.6471 -0.3979
H 0.0277 0.8307 1.0642
H -0.6168 2.0338 -0.9169
H 2.2671 2.0411 0.4859
S 1.7992 -0.2104 -0.1680
F -1.5123 -0.4789 2.4394
O 1.7972 -0.8791 -1.4915
O -1.9381 0.4887 -1.1049
H 1.8865 1.9166 -1.2687
O -3.1282 -1.2446 -0.3319
C -0.5826 0.9560 -1.0372
H -0.0787 0.6895 -1.9669

C[S@](=O)[C@H]1COC(=O)[C@H]1N, C5H9NO3S

Rotational constants (GHz): 1.901, 0.968, 0.762

19
C5H9NO3S
H -0.7732 -0.5222 -1.9044
H -2.0732 -1.6164 -0.4033
H -0.7486 -2.5445 -0.1971
H -1.7216 -0.0672 1.8020
C 1.0392 -1.3484 -1.2370
C 1.3750 0.9074 -1.1160
H -1.4510 1.7177 1.7340
H 2.0891 1.5023 -0.5545
N -1.1107 -1.6023 -0.0996
H -0.6301 1.4217 -0.4290
O 1.2693 -2.5174 -1.3412
C -0.3146 -0.7213 -0.9274
O 1.3339 1.7242 1.7243
H -0.9771 0.7935 3.1823
C -1.0851 0.7607 2.1011
H 1.1529 1.3856 -2.0696
S 0.5590 0.4894 1.4412
O 1.9653 -0.3837 -1.3739
C 0.1015 0.6209 -0.3320